**Calculated conformers (gas phase, atoms numbered as in the SMILES, hydrogens last, from a machine-learned potential, ±0.1 kcal/mol)**

**COC(=O)[C@@H]1C[C@@](O)(S(N)(=O)=O)CCN1**

| conformer | shape | relative energy (kcal/mol) |
| --- | --- | --- |
| 1 | C1-O2-C3-O4 1°; O2-C3-C5-C6 161°; C6-C7-O8-H22 27°; C6-C7-S9-N10 -173°; C7-S9-N10-H23 -73°; C3 on C5 axial; O8 on C7 axial; S9 on C7 equatorial; hydrogen bond O8-H···O4 2.16 Å | 0.00 |
| 2 | C1-O2-C3-O4 -3°; O2-C3-C5-C6 -48°; C6-C7-O8-H22 -176°; C6-C7-S9-N10 -58°; C7-S9-N10-H23 74°; C3 on C5 axial; O8 on C7 axial; S9 on C7 equatorial | 0.28 |
| 3 | C1-O2-C3-O4 1°; O2-C3-C5-C6 155°; C6-C7-O8-H22 33°; C6-C7-S9-N10 -69°; C7-S9-N10-H23 -109°; C3 on C5 axial; O8 on C7 axial; S9 on C7 equatorial; hydrogen bond O8-H···O4 2.27 Å | 0.80 |
| 4 | C1-O2-C3-O4 2°; O2-C3-C5-C6 151°; C6-C7-O8-H22 43°; C6-C7-S9-N10 56°; C7-S9-N10-H23 120°; C3 on C5 axial; O8 on C7 axial; S9 on C7 equatorial | 1.95 |
| 5 | C1-O2-C3-O4 -1°; O2-C3-C5-C6 90°; C6-C7-O8-H22 178°; C6-C7-S9-N10 -52°; C7-S9-N10-H23 126°; C3 on C5 equatorial; O8 on C7 equatorial; S9 on C7 axial | 3.53 |

**COC(=O)[C@@H]1C[C@@](OC#N)([C@H](C)c2ccon2)N[C@@H](C=O)N1**

| conformer | shape | relative energy (kcal/mol) |
| --- | --- | --- |
| 1 | C1-O2-C3-O4 -3°; O2-C3-C5-C6 -46°; C6-C7-O8-C9 65°; C6-C7-C11-C12 -167°; C7-C11-C13-C14 85°; C3 on C5 axial; O8 on C7 axial; C11 on C7 equatorial; C20 on C19 equatorial | 0.00 |
| 2 | C1-O2-C3-O4 -2°; O2-C3-C5-C6 -51°; C6-C7-O8-C9 -170°; C6-C7-C11-C12 -78°; C7-C11-C13-C14 86°; C3 on C5 axial; O8 on C7 axial; C11 on C7 equatorial; C20 on C19 equatorial | 0.65 |
| 3 | C1-O2-C3-O4 -1°; O2-C3-C5-C6 -75°; C6-C7-O8-C9 -74°; C6-C7-C11-C12 -60°; C7-C11-C13-C14 75°; hydrogen bond N22-H···O4 2.17 Å | 1.47 |
| 4 | C1-O2-C3-O4 2°; O2-C3-C5-C6 134°; C6-C7-O8-C9 -164°; C6-C7-C11-C12 -74°; C7-C11-C13-C14 85°; C3 on C5 axial; O8 on C7 axial; C11 on C7 equatorial; C20 on C19 equatorial | 1.52 |
| 5 | C1-O2-C3-O4 3°; O2-C3-C5-C6 179°; C6-C7-O8-C9 56°; C6-C7-C11-C12 -178°; C7-C11-C13-C14 -105°; hydrogen bond N18-H···N17 2.25 Å | 3.48 |

**COC(=O)[C@@H]1C[C@@](OC#N)([C@H](C)c2ccon2)N[C@H](C=O)N1**

| conformer | shape | relative energy (kcal/mol) |
| --- | --- | --- |
| 1 | C1-O2-C3-O4 -2°; O2-C3-C5-C6 -56°; C6-C7-O8-C9 -173°; C6-C7-C11-C12 59°; C7-C11-C13-C14 -99° | 0.00 |
| 2 | C1-O2-C3-O4 4°; O2-C3-C5-C6 109°; C6-C7-O8-C9 57°; C6-C7-C11-C12 179°; C7-C11-C13-C14 69° | 1.13 |
| 3 | C1-O2-C3-O4 -1°; O2-C3-C5-C6 -79°; C6-C7-O8-C9 -65°; C6-C7-C11-C12 -66°; C7-C11-C13-C14 69°; C3 on C5 equatorial; O8 on C7 equatorial; C11 on C7 axial; C20 on C19 equatorial | 4.42 |
| 4 | C1-O2-C3-O4 -4°; O2-C3-C5-C6 -52°; C6-C7-O8-C9 67°; C6-C7-C11-C12 -173°; C7-C11-C13-C14 -108°; hydrogen bond N22-H···O4 2.21 Å | 5.03 |

**COC(=O)[C@@H]1C[C@H](OC(=O)[C@@H]2CCCC[C@@H]2NO)SCS1**

| conformer | shape | relative energy (kcal/mol) |
| --- | --- | --- |
| 1 | C1-O2-C3-O4 1°; O2-C3-C5-C6 -170°; C6-C7-O8-C9 89°; C7-O8-C9-O10 -5°; O8-C9-C11-C12 45°; C3 on C5 equatorial; O8 on C7 equatorial; C9 on C11 axial; N17 on C16 equatorial; hydrogen bond O18-H···O10 2.26 Å | 0.00 |
| 2 | C1-O2-C3-O4 0°; O2-C3-C5-C6 -44°; C6-C7-O8-C9 89°; C7-O8-C9-O10 -10°; O8-C9-C11-C12 47°; hydrogen bond O18-H···O10 2.26 Å | 0.77 |
| 3 | C1-O2-C3-O4 -1°; O2-C3-C5-C6 95°; C6-C7-O8-C9 148°; C7-O8-C9-O10 -4°; O8-C9-C11-C12 47°; C3 on C5 equatorial; O8 on C7 equatorial; C9 on C11 axial; N17 on C16 equatorial | 0.93 |
| 4 | C1-O2-C3-O4 3°; O2-C3-C5-C6 -148°; C6-C7-O8-C9 81°; C7-O8-C9-O10 6°; O8-C9-C11-C12 -175° | 1.56 |
| 5 | C1-O2-C3-O4 -1°; O2-C3-C5-C6 -71°; C6-C7-O8-C9 137°; C7-O8-C9-O10 6°; O8-C9-C11-C12 -136°; C3 on C5 equatorial; O8 on C7 equatorial; C9 on C11 axial; N17 on C16 equatorial | 2.00 |

**COC(=O)[C@@H]1C[C@@H](OC(F)F)C[C@H](F)O1**

| conformer | shape | relative energy (kcal/mol) |
| --- | --- | --- |
| 1 | C1-O2-C3-O4 5°; O2-C3-C5-C6 177°; C6-C7-O8-C9 -143°; C7-O8-C9-F10 -71°; C3 on C5 axial; O8 on C7 equatorial; F14 on C13 axial | 0.00 |
| 2 | C1-O2-C3-O4 2°; O2-C3-C5-C6 171°; C6-C7-O8-C9 -133°; C7-O8-C9-F10 -56°; C3 on C5 equatorial; O8 on C7 axial; F14 on C13 equatorial | 1.62 |
| 3 | C1-O2-C3-O4 0°; O2-C3-C5-C6 -69°; C6-C7-O8-C9 -172°; C7-O8-C9-F10 -76°; C3 on C5 equatorial; O8 on C7 axial; F14 on C13 equatorial | 2.92 |
| 4 | C1-O2-C3-O4 -2°; O2-C3-C5-C6 -79°; C6-C7-O8-C9 -101°; C7-O8-C9-F10 -62° | 3.07 |
| 5 | C1-O2-C3-O4 2°; O2-C3-C5-C6 174°; C6-C7-O8-C9 -145°; C7-O8-C9-F10 171°; C3 on C5 equatorial; O8 on C7 axial; F14 on C13 equatorial | 3.31 |

**COC(=O)[C@@H]1C[C@@H](OC)[C@@](C#N)(N(C)C)[C@@H]1S(C)(=O)=O**

| conformer | shape | relative energy (kcal/mol) |
| --- | --- | --- |
| 1 | C1-O2-C3-O4 6°; O2-C3-C5-C6 -112°; C6-C7-O8-C9 -82°; C7-C10-N13-C14 -53°; C10-C16-S17-C18 -38° | 0.00 |
| 2 | C1-O2-C3-O4 -6°; O2-C3-C5-C6 -1°; C6-C7-O8-C9 -84°; C7-C10-N13-C14 -54°; C10-C16-S17-C18 149° | 0.53 |
| 3 | C1-O2-C3-O4 -10°; O2-C3-C5-C6 48°; C6-C7-O8-C9 -92°; C7-C10-N13-C14 -177°; C10-C16-S17-C18 79° | 1.56 |
| 4 | C1-O2-C3-O4 9°; O2-C3-C5-C6 -145°; C6-C7-O8-C9 -79°; C7-C10-N13-C14 50°; C10-C16-S17-C18 49° | 2.77 |
| 5 | C1-O2-C3-O4 10°; O2-C3-C5-C6 -164°; C6-C7-O8-C9 -85°; C7-C10-N13-C14 -57°; C10-C16-S17-C18 64° | 2.80 |